# Enthalpies of homolysis (calculated, isolated molecules, 298.15 K, machine-learned potential, ±3 kJ/mol)

## FC(F)(F)c1ccc2cccnc2c1

bond	radicals formed	enthalpy of homolysis (kJ/mol)
C-F	fluorine atom ([F]) + F[C](F)c1ccc2cccnc2c1	494.2
C-C	F[C](F)F + [c]1ccc2cccnc2c1	461.7
C-H	FC(F)(F)c1[c]cc2cccnc2c1 + hydrogen atom ([H])	479.1
C-H	FC(F)(F)c1c[c]c2cccnc2c1 + hydrogen atom ([H])	474.5
C-H	FC(F)(F)c1ccc2[c]ccnc2c1 + hydrogen atom ([H])	471.6
C-H	FC(F)(F)c1ccc2c[c]cnc2c1 + hydrogen atom ([H])	475.1
C-H	FC(F)(F)c1ccc2cc[c]nc2c1 + hydrogen atom ([H])	446.0
C-H	FC(F)(F)c1[c]c2ncccc2cc1 + hydrogen atom ([H])	487.7

## Fc1ccc2ccc(-c3ccccc3)cc2n1

bond	radicals formed	enthalpy of homolysis (kJ/mol)
C-F	fluorine atom ([F]) + [c]1ccc2ccc(-c3ccccc3)cc2n1	527.1
C-C	Fc1ccc2cc[c]cc2n1 + phenyl radical ([c]1ccccc1)	495.3
C-H	Fc1[c]cc2ccc(-c3ccccc3)cc2n1 + hydrogen atom ([H])	481.4
C-H	Fc1c[c]c2ccc(-c3ccccc3)cc2n1 + hydrogen atom ([H])	474.0
C-H	Fc1ccc2[c]cc(-c3ccccc3)cc2n1 + hydrogen atom ([H])	472.7
C-H	Fc1ccc2c[c]c(-c3ccccc3)cc2n1 + hydrogen atom ([H])	472.5
C-H	Fc1ccc2ccc(-c3[c]cccc3)cc2n1 + hydrogen atom ([H])	471.9
C-H	Fc1ccc2ccc(-c3c[c]ccc3)cc2n1 + hydrogen atom ([H])	471.5
C-H	Fc1ccc2ccc(-c3cc[c]cc3)cc2n1 + hydrogen atom ([H])	472.9
C-H	Fc1ccc2ccc(-c3ccccc3)[c]c2n1 + hydrogen atom ([H])	481.4